Calculated conformers (gas phase, atoms numbered as in the SMILES, hydrogens last, ±0.4 kJ/mol)

CCNc1cccc(CO)c1:

{"conformer": "1", "shape": "C1-C2-N3-C4 173°; C2-N3-C4-C5 -166°; C7-C8-C9-O10 127°; C8-C9-O10-H23 -51°", "energy_above_the_lowest_kj_per_mol": 0.0}
{"conformer": "2", "shape": "C1-C2-N3-C4 -172°; C2-N3-C4-C5 -19°; C7-C8-C9-O10 -146°; C8-C9-O10-H23 56°", "energy_above_the_lowest_kj_per_mol": 0.2}
{"conformer": "3", "shape": "C1-C2-N3-C4 -66°; C2-N3-C4-C5 162°; C7-C8-C9-O10 -129°; C8-C9-O10-H23 54°", "energy_above_the_lowest_kj_per_mol": 1.8}
{"conformer": "4", "shape": "C1-C2-N3-C4 173°; C2-N3-C4-C5 18°; C7-C8-C9-O10 -171°; C8-C9-O10-H23 -177°", "energy_above_the_lowest_kj_per_mol": 4.3}
{"conformer": "5", "shape": "C1-C2-N3-C4 89°; C2-N3-C4-C5 165°; C7-C8-C9-O10 57°; C8-C9-O10-H23 49°", "energy_above_the_lowest_kj_per_mol": 5.4}

O=C(Cc1ccccc1)C1CCCC1:

{"conformer": "1", "shape": "O1-C2-C3-C4 100°; C2-C3-C4-C5 -65°; O1-C2-C10-C11 -11°", "energy_above_the_lowest_kj_per_mol": 0.0}
{"conformer": "2", "shape": "O1-C2-C3-C4 -123°; C2-C3-C4-C5 -105°; O1-C2-C10-C11 -34°", "energy_above_the_lowest_kj_per_mol": 0.2}
{"conformer": "3", "shape": "O1-C2-C3-C4 -101°; C2-C3-C4-C5 63°; O1-C2-C10-C11 -97°", "energy_above_the_lowest_kj_per_mol": 0.2}
{"conformer": "4", "shape": "O1-C2-C3-C4 -117°; C2-C3-C4-C5 67°; O1-C2-C10-C11 -110°", "energy_above_the_lowest_kj_per_mol": 0.4}
{"conformer": "5", "shape": "O1-C2-C3-C4 123°; C2-C3-C4-C5 -68°; O1-C2-C10-C11 -7°", "energy_above_the_lowest_kj_per_mol": 2.6}

CN[C@H]1N[C@](Cl)(C(=O)O)[C@H](NOC(N)=O)[C@@H](N)[C@H]1P(C)C:

{"conformer": "1", "shape": "C1-N2-C3-N4 55°; N4-C5-C7-O8 -154°; C5-C7-O9-H28 176°; C5-C10-N11-O12 178°; C10-N11-O12-C13 -106°; N2 on C3 axial; Cl6 on C5 axial; C7 on C5 equatorial; N11 on C10 axial; N17 on C16 axial; P19 on C18 equatorial; hydrogen bond N14-H···O8 2.12 Å", "energy_above_the_lowest_kj_per_mol": 0.0}
{"conformer": "2", "shape": "C1-N2-C3-N4 56°; N4-C5-C7-O8 10°; C5-C7-O9-H28 -176°; C5-C10-N11-O12 86°; C10-N11-O12-C13 78°; N2 on C3 axial; Cl6 on C5 axial; C7 on C5 equatorial; N11 on C10 axial; N17 on C16 axial; P19 on C18 equatorial; hydrogen bond N2-H···N17 2.21 Å", "energy_above_the_lowest_kj_per_mol": 0.3}
{"conformer": "3", "shape": "C1-N2-C3-N4 64°; N4-C5-C7-O8 8°; C5-C7-O9-H28 -176°; C5-C10-N11-O12 79°; C10-N11-O12-C13 80°; N2 on C3 axial; Cl6 on C5 axial; C7 on C5 equatorial; N11 on C10 axial; N17 on C16 axial; P19 on C18 equatorial; hydrogen bond N17-H···N2 2.26 Å", "energy_above_the_lowest_kj_per_mol": 2.9}
{"conformer": "4", "shape": "C1-N2-C3-N4 44°; N4-C5-C7-O8 -150°; C5-C7-O9-H28 176°; C5-C10-N11-O12 84°; C10-N11-O12-C13 92°; hydrogen bond N2-H···N17 2.22 Å; hydrogen bond N11-H···O8 2.15 Å; hydrogen bond N17-H···O15 2.17 Å", "energy_above_the_lowest_kj_per_mol": 21.4}
{"conformer": "5", "shape": "C1-N2-C3-N4 72°; N4-C5-C7-O8 -53°; C5-C7-O9-H28 -179°; C5-C10-N11-O12 102°; C10-N11-O12-C13 -130°; N2 on C3 equatorial; Cl6 on C5 equatorial; C7 on C5 axial; N11 on C10 equatorial; N17 on C16 equatorial; P19 on C18 axial; hydrogen bond N11-H···N17 2.16 Å", "energy_above_the_lowest_kj_per_mol": 30.1}